## Isomers (computed, isolated molecules, 298.15 K)

### C16H20N4OS (±0.04 eV)

{"isomer": "CSc1cc(N)c(N)c([C@H](C)NC(=O)Nc2ccccc2)c1", "relative_enthalpy_ev": 0.000}
{"isomer": "O[C@H](c1cnc2nccnc2c1)[C@@H]1CCS[C@H]2CCNC[C@H]12", "relative_enthalpy_ev": 1.495}

### C12H10N2O2 (±0.011 eV)

{"isomer": "COC(=O)/C=C/C=N/c1ccc(C#N)cc1", "relative_enthalpy_ev": 0.000}
{"isomer": "COC(=O)/C=C\\C=N\\c1ccc(C#N)cc1", "relative_enthalpy_ev": 0.038}
{"isomer": "COC(=O)/C=C/C=N\\c1ccc(C#N)cc1", "relative_enthalpy_ev": 0.106}
{"isomer": "COC(=O)/C=C\\C=N/c1ccc(C#N)cc1", "relative_enthalpy_ev": 0.194}

### C8H12N2O (±0.009 eV)

{"isomer": "NC[C@@H]1C=C[C@H](C(N)=O)C=C1", "relative_enthalpy_ev": 0.000}
{"isomer": "NC[C@@H]1C=C[C@@H](C(N)=O)C=C1", "relative_enthalpy_ev": 0.114}

### C11H12Si (±0.02 eV)

{"isomer": "CC#C/C=C/c1cccc([SiH3])c1", "relative_enthalpy_ev": 0.000}
{"isomer": "C#CCc1cccc(/C=C/[SiH3])c1", "relative_enthalpy_ev": 0.257}

### C8H12ClN5O3 (±0.03 eV)

{"isomer": "Nc1cc(NC(=O)CCCl)c(NO)nc1NO", "relative_enthalpy_ev": 0.000}
{"isomer": "N[C@H](C[C@H]1C[C@H](Cl)O1)c1n[nH]c(O/C=N\\O)n1", "relative_enthalpy_ev": 0.719}

### C7H14OS (±0.008 eV)

{"isomer": "CC(C)[C@H]1OSC[C@H]1C", "relative_enthalpy_ev": 0.000}
{"isomer": "CC(C)[C@H]1OSC[C@@H]1C", "relative_enthalpy_ev": 0.005}

### C8H14N2 (±0.02 eV)

{"isomer": "CC(C)(C)C/N=C/CC#N", "relative_enthalpy_ev": 0.000}
{"isomer": "CC(C)(C)C/C=N/CC#N", "relative_enthalpy_ev": 0.124}
{"isomer": "C=C(C)C[C@H](C#N)N(C)C", "relative_enthalpy_ev": 0.626}
{"isomer": "CN(C)C[C@H](C#N)C1CC1", "relative_enthalpy_ev": 1.036}
{"isomer": "CC#CC/C(=N\\C)N(C)C", "relative_enthalpy_ev": 1.790}
{"isomer": "C#CCC/C(=N\\C)N(C)C", "relative_enthalpy_ev": 1.963}

### C4H4FNO4 (±0.009 eV)

{"isomer": "O=C(/C=C(\\O)[N+](=O)[O-])CF", "relative_enthalpy_ev": 0.000}
{"isomer": "O=C(/C=C(/O)[N+](=O)[O-])CF", "relative_enthalpy_ev": 0.360}